**Calculated reaction thermochemistry (gas phase, 298.15 K, ±0.7 kcal/mol)**

| reaction | reaction enthalpy (kcal/mol) |
| --- | --- |
| Oc1cncc(Cl)c1 + ClCl → Oc1cc(Cl)cnc1Cl + Cl | -32.2 |
| NC(C(=O)O)C(=O)OCC(F)(F)F → NCC(=O)OCC(F)(F)F + O=C=O | -8.5 |
| NCCC=Cc1cccc(Cl)c1 + ClCl → NCCC=Cc1cc(Cl)ccc1Cl + Cl | -28.3 |